# Isomers (computed, gas phase, 298.15 K)

## C9H20BFN4O5S (±0.3 kcal/mol)

isomer: ΔH relative to the lowest isomer listed (kcal/mol)
N[C@]1(B(O)O)C[C@H]2[C@H](CCCN1)[C@@](F)(S(N)(=O)=O)[C@@H]2NO: 0.0
N[C@]1(B(O)O)C[C@H]2[C@H](CCCN1)[C@](F)(S(N)(=O)=O)[C@@H]2NO: 1.5
N[C@]1(B(O)O)C[C@H]2[C@H](NO)[C@@](F)(S(N)(=O)=O)[C@@H]2CCCN1: 5.7
N[C@]1(B(O)O)C[C@H]2[C@H](CCCN1)[C@](F)(S(N)(=O)=O)[C@H]2NO: 9.3

## C17H27N3OS3 (±0.3 kcal/mol)

CNc1nnccc1[C@H](C[C@]1(S)C[C@H]2CCCC[C@]2(OC)S1)SC: 0.0
CNc1nnccc1[C@H](C[C@@]1(S)C[C@H]2CCCC[C@]2(OC)S1)SC: 0.4
CNc1nnccc1[C@H](C[C@]1(S)C[C@@H]2CCCC[C@]2(OC)S1)SC: 1.7
CNc1nnccc1[C@H](C[C@]1(S)C[C@H]2CCCC[C@@]2(OC)S1)SC: 2.2

## C3H3N3O2 (±0.4 kcal/mol)

O=C(O)c1ncn[nH]1: 0.0
O=C(O)n1nccn1: 18.0
O=C(O)n1ccnn1: 18.5
Oc1cnc(O)nn1: 25.0
NC(=O)c1cnon1: 46.3
O/N=C/c1nnco1: 65.9
O=[N+]([O-])c1cn[nH]c1: 83.1
O/N=C\c1cnno1: 86.2

## C11H14N2S (±0.6 kcal/mol)

CSc1cccc2cc(N(C)C)[nH]c12: 0.0
S=C(NCc1ccccc1)NC1CC1: 11.4

## C10H11BrClFNP (±0.2 kcal/mol)

C[P@](CN)c1c(Br)ccc(/C=C\F)c1Cl: 0.0
C[P@](CN)c1c(Br)ccc(/C=C/F)c1Cl: 0.4

## C6H11O4P (±0.2 kcal/mol)

COP(=O)(/C=C\CC=O)OC: 0.0
COP(=O)(/C=C/CC=O)OC: 0.7